Computed electron affinities of radicals (gas phase, 298.15 K, ±2 kJ/mol)

radical: anion, electron affinity (kJ/mol)
CCC([O])(Cc1ccccc1)N(C)C: CCC([O-])(Cc1ccccc1)N(C)C, 239.6